**Isomers of C10H15BrN2O2S, computed (gas phase, 298.15 K, from a machine-learned potential, ±0.7 kcal/mol)**

isomer: enthalpy above the lowest of these (kcal/mol)
- Cc1ncc(C(C)(C)C)c(Br)c1S(N)(=O)=O: 0.0
- O=[N+]([O-])[C@@H]1CC[C@@]23C[C@@H](Br)S[C@H]2CCN[C@@H]13: 46.0